Reaction enthalpies from bond strengths (calculated, isolated molecules, 298.15 K, bond dissociation enthalpies in kcal/mol, ±0.6 kcal/mol)

COC(=O)c1cccnc1NN + Cl (hydrogen chloride) → NNc1ncccc1C(=O)OCCl + [H][H] (hydrogen)
Broken: C-H in COC(=O)c1cccnc1NN 99.3, Cl-H in Cl (hydrogen chloride) 103.0
Formed: C-Cl in NNc1ncccc1C(=O)OCCl 80.8, H-H in [H][H] (hydrogen) 104.1
ΔH = 202.3 - 184.9 = 17.4 kcal/mol